## Computed geometry (gas phase, Å, at the energy minimum)

16
C8H4ClN3
N 1.11 -2.80 -3.08
H -2.02 1.50 -1.20
C -1.23 0.83 -0.91
N 0.67 0.36 2.03
C -0.67 0.90 0.36
H -1.16 -0.23 -2.77
H 1.36 -0.05 2.64
N -0.97 1.76 1.41
C -0.75 -0.14 -1.78
C 0.86 -0.96 -0.12
Cl -0.06 2.10 3.89
C 0.36 0.01 0.73
C 0.28 -1.02 -1.39
C -0.15 1.39 2.35
H 1.64 -1.65 0.16
C 0.74 -2.00 -2.32

Structure: N#Cc1ccc2nc(Cl)[nH]c2c1

17
C8H5N3O
H 0.15 -0.65 -2.36
C 1.96 0.78 0.18
N 3.42 0.35 -2.97
H 1.28 1.13 2.19
H -3.53 -0.60 2.34
O -3.44 -0.84 1.41
C 2.63 0.32 -2.13
N -1.31 0.06 1.80
C 1.64 0.27 -1.10
C 0.39 -0.27 -1.38
C -0.22 0.21 0.95
C -2.21 -0.50 1.04
H -2.39 -1.17 -0.95
H 2.94 1.19 0.34
N -1.83 -0.74 -0.24
C -0.52 -0.29 -0.33
C 1.04 0.75 1.21

Structure: N#Cc1ccc2nc(O)[nH]c2c1